Computed conformers of OCCN1COC[C@H]1C[C@@H]1CCC[C@H](B(O)O)[C@H]1OC(F)(F)F (isolated molecules, atoms numbered as in the SMILES, hydrogens last, from a machine-learned potential, ±0.4 kJ/mol)

conformer,shape,relative energy (kJ/mol)
1,H24-O1-C2-C3 172°; O1-C2-C3-N4 176°; C2-C3-N4-C5 -86°; C7-C8-C9-C10 178°; C8-C9-C10-C11 -170°; C9 on C10 axial; B15 on C14 axial; O19 on C18 axial,0.0
2,H24-O1-C2-C3 -66°; O1-C2-C3-N4 180°; C2-C3-N4-C5 -86°; C7-C8-C9-C10 -90°; C8-C9-C10-C11 57°; C9 on C10 equatorial; B15 on C14 equatorial; O19 on C18 equatorial,10.5
3,H24-O1-C2-C3 -180°; O1-C2-C3-N4 -67°; C2-C3-N4-C5 -160°; C7-C8-C9-C10 -66°; C8-C9-C10-C11 -71°; C9 on C10 axial; B15 on C14 axial; O19 on C18 axial,11.2
4,H24-O1-C2-C3 -179°; O1-C2-C3-N4 -70°; C2-C3-N4-C5 -161°; C7-C8-C9-C10 -75°; C8-C9-C10-C11 -71°; C9 on C10 equatorial; B15 on C14 equatorial; O19 on C18 equatorial; hydrogen bond O17-H···O19 2.14 Å,22.5